Conformers (computed, isolated molecules, atoms numbered as in the SMILES, hydrogens last, machine-learned potential, ±0.1 kcal/mol)

CC(=O)N[C@H](F)[P@@](C)[C@@]1(NO)CCCO1:

conformer	shape	ΔE (kcal/mol)
1	C1-C2-N4-C5 177°; C2-N4-C5-F6 -104°; N4-C5-P7-C8 -64°; C5-P7-C9-N10 44°; P7-C9-N10-O11 59°	0.00
2	C1-C2-N4-C5 -176°; C2-N4-C5-F6 -107°; N4-C5-P7-C8 174°; C5-P7-C9-N10 -178°; P7-C9-N10-O11 -174°	0.09
3	C1-C2-N4-C5 177°; C2-N4-C5-F6 -97°; N4-C5-P7-C8 -48°; C5-P7-C9-N10 75°; P7-C9-N10-O11 -173°; hydrogen bond N4-H···O15 1.97 Å	0.23
4	C1-C2-N4-C5 178°; C2-N4-C5-F6 -108°; N4-C5-P7-C8 176°; C5-P7-C9-N10 -53°; P7-C9-N10-O11 176°	1.06
5	C1-C2-N4-C5 174°; C2-N4-C5-F6 -103°; N4-C5-P7-C8 -177°; C5-P7-C9-N10 -36°; P7-C9-N10-O11 100°; hydrogen bond O11-H···O3 1.98 Å	1.22

CC(=O)N[C@H](N(C)C)N(C)c1csnc1F:

conformer	shape	ΔE (kcal/mol)
1	C1-C2-N4-C5 -172°; C2-N4-C5-N6 -120°; N4-C5-N6-C7 70°; N4-C5-N9-C10 -174°; C5-N9-C11-C12 -96°	0.00
2	C1-C2-N4-C5 180°; C2-N4-C5-N6 -143°; N4-C5-N6-C7 64°; N4-C5-N9-C10 56°; C5-N9-C11-C12 125°	0.16
3	C1-C2-N4-C5 178°; C2-N4-C5-N6 -141°; N4-C5-N6-C7 -175°; N4-C5-N9-C10 57°; C5-N9-C11-C12 124°	0.18
4	C1-C2-N4-C5 -178°; C2-N4-C5-N6 -109°; N4-C5-N6-C7 -53°; N4-C5-N9-C10 -68°; C5-N9-C11-C12 -136°	1.58
5	C1-C2-N4-C5 -171°; C2-N4-C5-N6 -157°; N4-C5-N6-C7 53°; N4-C5-N9-C10 -120°; C5-N9-C11-C12 142°	1.65